## Acidities of O=Cc1ccc(S)nc1 (calculated, gas phase, 298.15 K, machine-learned potential, ±2 kJ/mol)

| ion formed | atom | deprotonation enthalpy (kJ/mol) |
| --- | --- | --- |
| O=Cc1ccc([S-])nc1 | S | 1370.0 |